# Computed acidities (isolated molecules, 298.15 K, ±2 kJ/mol)

## N#CC(O)(CCN)c1ccc(F)cc1

ion formed: atom, deprotonation enthalpy (kJ/mol)
- N#CC([O-])(CCN)c1ccc(F)cc1: O, 1451.8

## N#CC(O)(CCO)CC1CCC1

- N#CC([O-])(CCO)CC1CCC1: O, 1438.0

## N#CC(O)(CCO)c1ccc(Cl)cc1

- N#CC([O-])(CCO)c1ccc(Cl)cc1: O, 1403.7

## N#CC(O)(CCl)CC(=O)O

- N#CC(O)(CCl)CC(=O)[O-]: O, 1337.1
- N#CC(O)([CH-]C(=O)O)CCl: C, 1427.9
- N#CC([O-])(CCl)CC(=O)O: O, 1439.4

## N#CC(O)(CF)Cc1ccc(C(F)(F)F)cc1

- N#CC([O-])(CF)Cc1ccc(C(F)(F)F)cc1: O, 1416.1

## N#CC(O)(CN)CCO

- N#CC([O-])(CN)CCO: O, 1426.1
- N#CC(O)(CN)CC[O-]: O, 1449.4

## N#CC(O)(CN)C[SiH3]

- N#CC([O-])(CN)C[SiH3]: O, 1465.1

## N#CC(O)(CO)C1CO1

- N#CC([O-])(CO)C1CO1: O, 1429.4

## N#CC(O)(COC(F)(F)F)C(N)=O

- N#CC(O)(COC(F)(F)F)C([NH-])=O: N, 1382.5
- N#CC([O-])(COC(F)(F)F)C(N)=O: O, 1402.7

## N#CC(O)(CS)C1CCC1

- N#CC(O)(C[S-])C1CCC1: S, 1398.2

## N#CC(O)(CS)CCO

- N#CC(O)(C[S-])CCO: S, 1380.1
- N#CC([O-])(CS)CCO: O, 1426.4

## N#CC(O)(Cc1ccc(F)cc1)C(F)F

- N#CC([O-])(Cc1ccc(F)cc1)C(F)F: O, 1419.2